## Conformers of COCc1cccc(/C=C\N(C)C)c1 (computed, isolated molecules, atoms numbered as in the SMILES, hydrogens last, from a machine-learned potential, ±0.004 eV)

conformer: shape, relative energy (eV)
1: C1-O2-C3-C4 66°; O2-C3-C4-C5 53°; C7-C8-C9-C10 -157°; C9-C10-N11-C12 55°, 0.000
2: C1-O2-C3-C4 -68°; O2-C3-C4-C5 -46°; C7-C8-C9-C10 -23°; C9-C10-N11-C12 173°, 0.010
3: C1-O2-C3-C4 68°; O2-C3-C4-C5 -124°; C7-C8-C9-C10 139°; C9-C10-N11-C12 152°, 0.012
4: C1-O2-C3-C4 177°; O2-C3-C4-C5 -22°; C7-C8-C9-C10 160°; C9-C10-N11-C12 -57°, 0.032
5: C1-O2-C3-C4 68°; O2-C3-C4-C5 -134°; C7-C8-C9-C10 -51°; C9-C10-N11-C12 -6°, 0.051